## Calculated binding of pairs of molecules (gas phase, best geometry found, against the relaxed molecules far apart, machine-learned potential, ±0.004 eV)

pair: energy gained on contact (eV); closest contact
BCN(C)C with CC: 0.107; H···H 2.50 Å
CNC(=O)CS with C#N: 0.336; O···H 1.95 Å
NC(=S)C[SiH3] with C1CCOC1: 0.428; H···O 1.83 Å